Acidities (calculated, isolated molecules, 298.15 K, ±0.4 kcal/mol)

O=C1C=C(O)C(=O)O1

ion formed	atom	deprotonation enthalpy (kcal/mol)
O=C1C=C([O-])C(=O)O1	O	317.6

C1CNOC1

ion formed	atom	deprotonation enthalpy (kcal/mol)
C1C[N-]OC1	N	383.5

NC(=O)C1C=CCC=C1

ion formed	atom	deprotonation enthalpy (kcal/mol)
NC(=O)[C-]1C=CCC=C1	C	352.3
[NH-]C(=O)C1C=CCC=C1	N	357.8

C=CCNC(C)=O

ion formed	atom	deprotonation enthalpy (kcal/mol)
C=CC[N-]C(C)=O	N	358.2
C=CCNC([CH2-])=O	C	375.3

O=C(O)CCP(=O)(O)O

ion formed	atom	deprotonation enthalpy (kcal/mol)
O=C(O)CCP(=O)([O-])O	O	315.7

OCC(Br)C1CO1

ion formed	atom	deprotonation enthalpy (kcal/mol)
[O-]CC(Br)C1CO1	O	361.2